**Bonds broken and formed, calculated (gas phase, 298.15 K, bond dissociation enthalpies in kcal/mol, ±0.6 kcal/mol)**

Cc1ccc2ccc(CN)cc2n1 + chlorine (ClCl) -> hydrogen chloride (Cl) + Cc1nc2cc(CN)ccc2cc1Cl
Broken: H-C in Cc1ccc2ccc(CN)cc2n1 112.6, Cl-Cl in chlorine (ClCl) 57.8
Formed: H-Cl in hydrogen chloride (Cl) 103.0, C-Cl in Cc1nc2cc(CN)ccc2cc1Cl 96.7
ΔH = 170.4 - 199.7 = -29.3 kcal/mol

Cc1ccc2ccc(Cl)nc2c1 + hydrogen sulfide (S) -> methanethiol (CS) + Clc1ccc2ccccc2n1
Broken: C-C in Cc1ccc2ccc(Cl)nc2c1 104.0, S-H in hydrogen sulfide (S) 90.9
Formed: C-S in methanethiol (CS) 74.4, C-H in Clc1ccc2ccccc2n1 112.9
ΔH = 194.9 - 187.3 = 7.6 kcal/mol

Cc1ccc2ccc(F)cc2n1 + chlorine (ClCl) -> chloromethane (CCl) + Fc1ccc2ccc(Cl)nc2c1
Broken: C-C in Cc1ccc2ccc(F)cc2n1 99.4, Cl-Cl in chlorine (ClCl) 57.8
Formed: C-Cl in chloromethane (CCl) 83.6, C-Cl in Fc1ccc2ccc(Cl)nc2c1 92.3
ΔH = 157.2 - 175.9 = -18.7 kcal/mol

Cc1ccc2ccc(S)nc2c1 + methane (C) -> methanethiol (CS) + Cc1ccc2cccnc2c1
Broken: S-C in Cc1ccc2ccc(S)nc2c1 84.6, C-H in methane (C) 104.7
Formed: S-C in methanethiol (CS) 74.4, C-H in Cc1ccc2cccnc2c1 106.0
ΔH = 189.3 - 180.4 = 8.9 kcal/mol